**Computed conformers of CC(C)/C=C/OCS(C)(=O)=O (gas phase, atoms numbered as in the SMILES, hydrogens last, machine-learned potential, ±0.4 kJ/mol)**

conformer	shape	relative energy (kJ/mol)
1	C1-C2-C4-C5 120°; C4-C5-O6-C7 -176°; C5-O6-C7-S8 78°; O6-C7-S8-C9 54°	0.0
2	C1-C2-C4-C5 121°; C4-C5-O6-C7 172°; C5-O6-C7-S8 -78°; O6-C7-S8-C9 -54°	1.0
3	C1-C2-C4-C5 1°; C4-C5-O6-C7 174°; C5-O6-C7-S8 -77°; O6-C7-S8-C9 -53°	1.2
4	C1-C2-C4-C5 -2°; C4-C5-O6-C7 163°; C5-O6-C7-S8 81°; O6-C7-S8-C9 55°	1.5
5	C1-C2-C4-C5 116°; C4-C5-O6-C7 -1°; C5-O6-C7-S8 178°; O6-C7-S8-C9 56°	2.0